Bond dissociation enthalpy by substituent (computed, isolated molecules, 298.15 K, ±2 kJ/mol):

| substituent | molecule | product | bond dissociation enthalpy (kJ/mol) |
| --- | --- | --- | --- |
| phenoxy | CC(=O)C(=O)COc1ccccc1 | CC(=O)[C]=O + [CH2]Oc1ccccc1 | 327 |
| isopropenyl | C=C(C)CC(=O)C(C)=O | [CH2]C(=C)C + CC(=O)[C]=O | 296 |
| propynyl | CC#CCC(=O)C(C)=O | [CH2]C#CC + CC(=O)[C]=O | 297 |
| cyclopropyl | CC(=O)C(=O)CC1CC1 | CC(=O)[C]=O + [CH2]C1CC1 | 339 |
| ethynyl | C#CCC(=O)C(C)=O | C#C[CH2] + CC(=O)[C]=O | 296 |
| carboxymethyl | CC(=O)C(=O)CCC(=O)O | CC(=O)[C]=O + [CH2]CC(=O)O | 357 |
| 4-fluorophenyl | CC(=O)C(=O)Cc1ccc(F)cc1 | CC(=O)[C]=O + [CH2]c1ccc(F)cc1 | 301 |
| methylsulfinyl | CC(=O)C(=O)CS(C)=O | CC(=O)[C]=O + [CH2]S(C)=O | 348 |
| aminomethyl | CC(=O)C(=O)CCN | CC(=O)[C]=O + [CH2]CN | 358 |
| acetamido | CC(=O)NCC(=O)C(C)=O | [CH2]NC(C)=O + CC(=O)[C]=O | 324 |
| acetoxy | CC(=O)OCC(=O)C(C)=O | [CH2]OC(C)=O + CC(=O)[C]=O | 342 |
| phenyl | CC(=O)C(=O)Cc1ccccc1 | CC(=O)[C]=O + [CH2]c1ccccc1 | 301 |
| carboxy | CC(=O)C(=O)CC(=O)O | CC(=O)[C]=O + [CH2]C(=O)O | 330 |
| 4-aminophenyl | CC(=O)C(=O)Cc1ccc(N)cc1 | CC(=O)[C]=O + [CH2]c1ccc(N)cc1 | 299 |
| methoxy | COCC(=O)C(C)=O | [CH2]OC + CC(=O)[C]=O | 325 |
| trifluoromethoxy | CC(=O)C(=O)COC(F)(F)F | CC(=O)[C]=O + [CH2]OC(F)(F)F | 335 |
| H | CC(=O)C(C)=O | [CH3] + CC(=O)[C]=O | 355 |
| benzyl | CC(=O)C(=O)CCc1ccccc1 | CC(=O)[C]=O + [CH2]Cc1ccccc1 | 355 |
| formyl | CC(=O)C(=O)CC=O | CC(=O)[C]=O + [CH2]C=O | 317 |
| methoxycarbonyl | COC(=O)CC(=O)C(C)=O | [CH2]C(=O)OC + CC(=O)[C]=O | 332 |
| trifluoromethyl | CC(=O)C(=O)CC(F)(F)F | CC(=O)[C]=O + [CH2]C(F)(F)F | 347 |